Conformers, computed (gas phase, atoms numbered as in the SMILES, hydrogens last, machine-learned potential, ±0.4 kJ/mol):

**NCc1nc(S)cc2nc(NS(=O)(=O)c3ncn[nH]3)[nH]c12**

conformer: shape | ΔE (kJ/mol)
- 1: H22-N1-C2-C3 -75°; N1-C2-C3-N4 153°; N4-C5-S6-H26 0°; N9-C10-N11-S12 147°; C10-N11-S12-O13 -177°; hydrogen bond N20-H···O14 2.27 Å | 0.00
- 2: H22-N1-C2-C3 -75°; N1-C2-C3-N4 154°; N4-C5-S6-H26 -179°; N9-C10-N11-S12 147°; C10-N11-S12-O13 -178°; hydrogen bond N20-H···O14 2.26 Å | 3.00
- 3: H22-N1-C2-C3 -169°; N1-C2-C3-N4 -148°; N4-C5-S6-H26 -2°; N9-C10-N11-S12 -137°; C10-N11-S12-O13 25°; hydrogen bond N20-H···N16 2.19 Å | 4.04
- 4: H22-N1-C2-C3 74°; N1-C2-C3-N4 -150°; N4-C5-S6-H26 -1°; N9-C10-N11-S12 34°; C10-N11-S12-O13 169°; hydrogen bond N19-H···N9 1.99 Å; hydrogen bond N20-H···N1 2.29 Å | 9.15
- 5: H22-N1-C2-C3 171°; N1-C2-C3-N4 150°; N4-C5-S6-H26 0°; N9-C10-N11-S12 0°; C10-N11-S12-O13 170°; hydrogen bond N20-H···N1 2.29 Å | 11.21

**C[C@]1(C#N)CNC[C@H](C(=O)O)[C@H](O)[C@H]1C=O**

- 1: C7-C8-C9-O10 -92°; C8-C9-O11-H26 -177°; C8-C12-O13-H28 64°; C12-C14-C15-O16 -4°; hydrogen bond O13-H···O10 2.19 Å | 0.00
- 2: C7-C8-C9-O10 -128°; C8-C9-O11-H26 178°; C8-C12-O13-H28 62°; C12-C14-C15-O16 -132°; hydrogen bond O13-H···O10 1.96 Å | 3.69
- 3: C7-C8-C9-O10 -120°; C8-C9-O11-H26 -179°; C8-C12-O13-H28 -61°; C12-C14-C15-O16 -123°; hydrogen bond O13-H···O10 2.01 Å | 3.93
- 4: C7-C8-C9-O10 -108°; C8-C9-O11-H26 -178°; C8-C12-O13-H28 61°; C12-C14-C15-O16 123°; hydrogen bond O13-H···O10 1.99 Å | 4.61
- 5: C7-C8-C9-O10 -57°; C8-C9-O11-H26 179°; C8-C12-O13-H28 173°; C12-C14-C15-O16 30°; hydrogen bond O13-H···O16 2.01 Å | 11.55